**Conformers (computed, gas phase, atoms numbered as in the SMILES, hydrogens last, ±0.4 kJ/mol)**

COc1cocc1CO

conformer: shape, relative energy (kJ/mol)
1: C1-O2-C3-C4 -1°; C6-C7-C8-O9 -121°; C7-C8-O9-H17 -58°, 0.0
2: C1-O2-C3-C4 0°; C6-C7-C8-O9 106°; C7-C8-O9-H17 -49°, 4.5
3: C1-O2-C3-C4 -1°; C6-C7-C8-O9 0°; C7-C8-O9-H17 179°, 6.0
4: C1-O2-C3-C4 -108°; C6-C7-C8-O9 104°; C7-C8-O9-H17 -53°, 11.1

COc1cocc1O

1: C1-O2-C3-C4 1°; C6-C7-O8-H14 180°, 0.0
2: C1-O2-C3-C4 0°; C6-C7-O8-H14 0°, 10.2
3: C1-O2-C3-C4 180°; C6-C7-O8-H14 -1°, 20.5

COc1cocc1S(C)(=O)=O

1: C1-O2-C3-C4 3°; C6-C7-S8-C9 120°, 0.0
2: C1-O2-C3-C4 99°; C6-C7-S8-C9 116°, 3.9
3: C1-O2-C3-C4 0°; C6-C7-S8-C9 -180°, 16.6